Reaction thermochemistry (calculated, isolated molecules, 298.15 K, from a machine-learned potential, ±0.7 kcal/mol):

{"reaction": "C#CCC(=C)C=Cc1ccco1 + C=C (ethylene) = C#CCC1=CC(c2ccco2)CCC1", "heat_of_reaction_kcal_per_mol": -36.8}
{"reaction": "NS(=O)(=O)c1cc([N+](=O)[O-])cc([N+](=O)[O-])c1 + O[N+](=O)[O-] (nitric acid) = NS(=O)(=O)c1cc([N+](=O)[O-])cc([N+](=O)[O-])c1[N+](=O)[O-] + O (water)", "heat_of_reaction_kcal_per_mol": -14.1}
{"reaction": "CCCNC(=O)c1cccc(C(C)C)c1 + O[N+](=O)[O-] (nitric acid) = CCCNC(=O)c1cccc(C(C)C)c1[N+](=O)[O-] + O (water)", "heat_of_reaction_kcal_per_mol": -25.8}
{"reaction": "C=CCCC(=S)C#N + Br (hydrogen bromide) = N#CC(=S)CCCCBr", "heat_of_reaction_kcal_per_mol": -16.8}
{"reaction": "C#Cc1cccc(C=CCC)c1 + ClCl (chlorine) = C#Cc1cccc(C=CC(C)Cl)c1 + Cl (hydrogen chloride)", "heat_of_reaction_kcal_per_mol": -30.9}
{"reaction": "CC(C)(C)CC(=O)CF + ClCl (chlorine) = CC(C)(C)CC(=O)C(F)Cl + Cl (hydrogen chloride)", "heat_of_reaction_kcal_per_mol": -28.7}
{"reaction": "CSC1CCN(Cl)CC1 + ClCl (chlorine) = ClCSC1CCN(Cl)CC1 + Cl (hydrogen chloride)", "heat_of_reaction_kcal_per_mol": -28.3}
{"reaction": "CC(C)(C)c1cc(CN)on1 + ClCl (chlorine) = CC(C)(C)c1cc(C(N)Cl)on1 + Cl (hydrogen chloride)", "heat_of_reaction_kcal_per_mol": -31.3}
{"reaction": "CC(=O)Nc1ncc(C#N)cn1 + C (methane) = C#N (hydrogen cyanide) + CC(=O)Nc1ncc(C)cn1", "heat_of_reaction_kcal_per_mol": 6.5}
{"reaction": "COc1ccc(CC(N)=NO)cc1 + O[N+](=O)[O-] (nitric acid) = COc1ccc(CC(N)=NO)c([N+](=O)[O-])c1 + O (water)", "heat_of_reaction_kcal_per_mol": -29.6}
{"reaction": "CC#CCN(C=O)Cc1ccc(C#N)cc1 + C (methane) = C#N (hydrogen cyanide) + CC#CCN(C=O)Cc1ccc(C)cc1", "heat_of_reaction_kcal_per_mol": 8.9}
{"reaction": "Fc1cccc(C=CCl)c1 + O (water) = OC(CCl)c1cccc(F)c1", "heat_of_reaction_kcal_per_mol": -10.1}